# Computed proton affinities (gas phase, 298.15 K, ±2 kJ/mol)

## COC(=O)c1ncc(O)cn1

ion formed	atom	proton affinity (kJ/mol)
COC(=O)c1ncc(O)c[nH+]1	N	915.5
COC(=[OH+])c1ncc(O)cn1	O	885.2
C[OH+]C(=O)c1ncc(O)cn1	O	807.1
COC(=O)c1ncc([OH2+])cn1	O	673.1

## CC(=O)CC(N)CN

ion formed	atom	proton affinity (kJ/mol)
CC(=O)CC([NH3+])CN	N	981.1
CC(=O)CC(N)C[NH3+]	N	979.0